**Calculated bond dissociation enthalpies (isolated molecules, 298.15 K, from a machine-learned potential, ±2 kJ/mol)**

CCS(C)=O:

{"bond": "C-H", "radicals_formed": "[CH2]S(=O)CC + [H] (hydrogen atom)", "bond_dissociation_enthalpy_kj_per_mol": 423}
{"bond": "C-H", "radicals_formed": "[CH2]CS(C)=O + [H] (hydrogen atom)", "bond_dissociation_enthalpy_kj_per_mol": 420}
{"bond": "C-H", "radicals_formed": "C[CH]S(C)=O + [H] (hydrogen atom)", "bond_dissociation_enthalpy_kj_per_mol": 411}
{"bond": "C-C", "radicals_formed": "[CH3] (methyl radical) + [CH2]S(C)=O", "bond_dissociation_enthalpy_kj_per_mol": 378}
{"bond": "C-S", "radicals_formed": "CC[S]=O + [CH3] (methyl radical)", "bond_dissociation_enthalpy_kj_per_mol": 228}
{"bond": "C-S", "radicals_formed": "[CH2]C (ethyl radical) + C[S]=O", "bond_dissociation_enthalpy_kj_per_mol": 226}

CCc1ccc(C#N)cc1:

{"bond": "C-C", "radicals_formed": "CCc1cc[c]cc1 + [C]#N", "bond_dissociation_enthalpy_kj_per_mol": 563}
{"bond": "C-H", "radicals_formed": "CCc1c[c]c(C#N)cc1 + [H] (hydrogen atom)", "bond_dissociation_enthalpy_kj_per_mol": 478}
{"bond": "C-H", "radicals_formed": "CCc1[c]cc(C#N)cc1 + [H] (hydrogen atom)", "bond_dissociation_enthalpy_kj_per_mol": 474}
{"bond": "C-C", "radicals_formed": "[CH2]C (ethyl radical) + N#Cc1cc[c]cc1", "bond_dissociation_enthalpy_kj_per_mol": 432}
{"bond": "C-H", "radicals_formed": "[CH2]Cc1ccc(C#N)cc1 + [H] (hydrogen atom)", "bond_dissociation_enthalpy_kj_per_mol": 426}
{"bond": "C-H", "radicals_formed": "C[CH]c1ccc(C#N)cc1 + [H] (hydrogen atom)", "bond_dissociation_enthalpy_kj_per_mol": 363}
{"bond": "C-C", "radicals_formed": "[CH3] (methyl radical) + [CH2]c1ccc(C#N)cc1", "bond_dissociation_enthalpy_kj_per_mol": 323}

CCc1ccc(F)cc1:

{"bond": "C-F", "radicals_formed": "CCc1cc[c]cc1 + [F] (fluorine atom)", "bond_dissociation_enthalpy_kj_per_mol": 530}
{"bond": "C-H", "radicals_formed": "CCc1c[c]c(F)cc1 + [H] (hydrogen atom)", "bond_dissociation_enthalpy_kj_per_mol": 481}
{"bond": "C-H", "radicals_formed": "CCc1[c]cc(F)cc1 + [H] (hydrogen atom)", "bond_dissociation_enthalpy_kj_per_mol": 472}
{"bond": "C-C", "radicals_formed": "[CH2]C (ethyl radical) + Fc1cc[c]cc1", "bond_dissociation_enthalpy_kj_per_mol": 430}
{"bond": "C-H", "radicals_formed": "[CH2]Cc1ccc(F)cc1 + [H] (hydrogen atom)", "bond_dissociation_enthalpy_kj_per_mol": 426}
{"bond": "C-H", "radicals_formed": "C[CH]c1ccc(F)cc1 + [H] (hydrogen atom)", "bond_dissociation_enthalpy_kj_per_mol": 366}
{"bond": "C-C", "radicals_formed": "[CH3] (methyl radical) + [CH2]c1ccc(F)cc1", "bond_dissociation_enthalpy_kj_per_mol": 325}

CCc1ccc(N)cc1:

{"bond": "C-H", "radicals_formed": "CCc1c[c]c(N)cc1 + [H] (hydrogen atom)", "bond_dissociation_enthalpy_kj_per_mol": 473}
{"bond": "C-H", "radicals_formed": "CCc1[c]cc(N)cc1 + [H] (hydrogen atom)", "bond_dissociation_enthalpy_kj_per_mol": 470}
{"bond": "C-N", "radicals_formed": "CCc1cc[c]cc1 + [NH2] (amino radical)", "bond_dissociation_enthalpy_kj_per_mol": 434}
{"bond": "C-C", "radicals_formed": "[CH2]C (ethyl radical) + Nc1cc[c]cc1", "bond_dissociation_enthalpy_kj_per_mol": 429}
{"bond": "C-H", "radicals_formed": "[CH2]Cc1ccc(N)cc1 + [H] (hydrogen atom)", "bond_dissociation_enthalpy_kj_per_mol": 425}
{"bond": "N-H", "radicals_formed": "CCc1ccc([NH])cc1 + [H] (hydrogen atom)", "bond_dissociation_enthalpy_kj_per_mol": 376}
{"bond": "C-H", "radicals_formed": "C[CH]c1ccc(N)cc1 + [H] (hydrogen atom)", "bond_dissociation_enthalpy_kj_per_mol": 362}
{"bond": "C-C", "radicals_formed": "[CH3] (methyl radical) + [CH2]c1ccc(N)cc1", "bond_dissociation_enthalpy_kj_per_mol": 319}

CCc1ccc(OC)cc1:

{"bond": "C-H", "radicals_formed": "CCc1c[c]c(OC)cc1 + [H] (hydrogen atom)", "bond_dissociation_enthalpy_kj_per_mol": 470}
{"bond": "C-H", "radicals_formed": "CCc1[c]cc(OC)cc1 + [H] (hydrogen atom)", "bond_dissociation_enthalpy_kj_per_mol": 470}
{"bond": "C-C", "radicals_formed": "[CH2]C (ethyl radical) + COc1cc[c]cc1", "bond_dissociation_enthalpy_kj_per_mol": 430}
{"bond": "C-H", "radicals_formed": "[CH2]Cc1ccc(OC)cc1 + [H] (hydrogen atom)", "bond_dissociation_enthalpy_kj_per_mol": 425}
{"bond": "C-O", "radicals_formed": "CCc1cc[c]cc1 + C[O] (methoxy radical)", "bond_dissociation_enthalpy_kj_per_mol": 425}
{"bond": "C-H", "radicals_formed": "[CH2]Oc1ccc(CC)cc1 + [H] (hydrogen atom)", "bond_dissociation_enthalpy_kj_per_mol": 408}
{"bond": "C-H", "radicals_formed": "C[CH]c1ccc(OC)cc1 + [H] (hydrogen atom)", "bond_dissociation_enthalpy_kj_per_mol": 364}
{"bond": "C-C", "radicals_formed": "[CH3] (methyl radical) + [CH2]c1ccc(OC)cc1", "bond_dissociation_enthalpy_kj_per_mol": 322}
{"bond": "C-O", "radicals_formed": "CCc1ccc([O])cc1 + [CH3] (methyl radical)", "bond_dissociation_enthalpy_kj_per_mol": 265}

CCc1ccccc1 (ethylbenzene):

{"bond": "C-H", "radicals_formed": "CCc1cc[c]cc1 + [H] (hydrogen atom)", "bond_dissociation_enthalpy_kj_per_mol": 472}
{"bond": "C-H", "radicals_formed": "CCc1[c]cccc1 + [H] (hydrogen atom)", "bond_dissociation_enthalpy_kj_per_mol": 471}
{"bond": "C-H", "radicals_formed": "CCc1c[c]ccc1 + [H] (hydrogen atom)", "bond_dissociation_enthalpy_kj_per_mol": 470}
{"bond": "C-C", "radicals_formed": "[CH2]C (ethyl radical) + [c]1ccccc1 (phenyl radical)", "bond_dissociation_enthalpy_kj_per_mol": 427}
{"bond": "C-H", "radicals_formed": "[CH2]Cc1ccccc1 + [H] (hydrogen atom)", "bond_dissociation_enthalpy_kj_per_mol": 426}
{"bond": "C-H", "radicals_formed": "C[CH]c1ccccc1 + [H] (hydrogen atom)", "bond_dissociation_enthalpy_kj_per_mol": 366}
{"bond": "C-C", "radicals_formed": "[CH3] (methyl radical) + [CH2]c1ccccc1 (benzyl radical)", "bond_dissociation_enthalpy_kj_per_mol": 324}

CCc1ccco1 (2-ethylfuran):

{"bond": "C-H", "radicals_formed": "CCc1[c]cco1 + [H] (hydrogen atom)", "bond_dissociation_enthalpy_kj_per_mol": 501}
{"bond": "C-H", "radicals_formed": "CCc1c[c]co1 + [H] (hydrogen atom)", "bond_dissociation_enthalpy_kj_per_mol": 501}
{"bond": "C-H", "radicals_formed": "CCc1cc[c]o1 + [H] (hydrogen atom)", "bond_dissociation_enthalpy_kj_per_mol": 500}
{"bond": "C-C", "radicals_formed": "[CH2]C (ethyl radical) + [c]1ccco1", "bond_dissociation_enthalpy_kj_per_mol": 467}
{"bond": "C-H", "radicals_formed": "[CH2]Cc1ccco1 + [H] (hydrogen atom)", "bond_dissociation_enthalpy_kj_per_mol": 428}
{"bond": "C-H", "radicals_formed": "C[CH]c1ccco1 + [H] (hydrogen atom)", "bond_dissociation_enthalpy_kj_per_mol": 355}
{"bond": "C-C", "radicals_formed": "[CH3] (methyl radical) + [CH2]c1ccco1", "bond_dissociation_enthalpy_kj_per_mol": 312}

CCc1ccncc1:

{"bond": "C-H", "radicals_formed": "CCc1[c]cncc1 + [H] (hydrogen atom)", "bond_dissociation_enthalpy_kj_per_mol": 473}
{"bond": "C-H", "radicals_formed": "CCc1c[c]ncc1 + [H] (hydrogen atom)", "bond_dissociation_enthalpy_kj_per_mol": 448}
{"bond": "C-C", "radicals_formed": "[CH2]C (ethyl radical) + [c]1ccncc1", "bond_dissociation_enthalpy_kj_per_mol": 428}
{"bond": "C-H", "radicals_formed": "[CH2]Cc1ccncc1 + [H] (hydrogen atom)", "bond_dissociation_enthalpy_kj_per_mol": 427}
{"bond": "C-H", "radicals_formed": "C[CH]c1ccncc1 + [H] (hydrogen atom)", "bond_dissociation_enthalpy_kj_per_mol": 369}
{"bond": "C-C", "radicals_formed": "[CH3] (methyl radical) + [CH2]c1ccncc1", "bond_dissociation_enthalpy_kj_per_mol": 329}